Calculated torsional profiles (isolated molecules, the rest relaxed at each angle, atoms numbered as in the SMILES, hydrogens last, ±0.4 kJ/mol):

O=C1C[C@@H](c2ccc(Cl)cc2)N1:

C3-C4-C5-C6 angle (degrees),torsional energy (kJ/mol)
0,11.3
60,0.0
120,5.0
180,11.2
240,0.1
300,5.0

C=NC(C)=O:

C1-N2-C3-C4 angle (degrees),torsional energy (kJ/mol)
0,24.1
60,10.2
120,0.2
180,5.9
240,0.2
300,10.2